Distorted molecules: calculated positions (Å), relaxed positions (Å), forces (eV/Å, ±0.009) and work on the way back, half of force times distance (eV); atoms in the order of the SMILES, hydrogens last

## CCc1ccc(C(=O)O)[nH]1

atom x y z x0 y0 z0 Fx Fy Fz work
C1 0.103 -2.289 -1.683 0.103 -2.289 -1.683 1.892 -0.611 0.326 0.000
C2 -0.514 -0.958 -1.732 -0.723 -1.007 -1.766 -7.715 -2.041 -1.222 0.877
C3 -0.644 -0.182 -0.527 -0.644 -0.182 -0.527 1.571 0.864 0.904 0.000
C4 -1.607 0.113 0.424 -1.607 0.113 0.424 -0.160 -0.196 -0.213 0.000
C5 -1.004 0.916 1.416 -1.004 0.916 1.416 0.027 -0.025 -0.054 0.000
C6 0.314 1.089 1.047 0.314 1.089 1.047 0.165 0.011 -0.083 0.000
C7 1.426 1.805 1.639 1.426 1.805 1.639 -0.032 0.040 0.046 0.000
O8 2.538 1.849 1.161 2.538 1.849 1.161 0.015 -0.007 -0.012 0.000
O9 1.099 2.428 2.788 1.099 2.428 2.788 0.035 0.008 0.008 0.000
N10 0.512 0.415 -0.131 0.512 0.415 -0.131 0.025 0.577 0.891 0.000
H11 -0.235 -2.911 -0.855 -0.235 -2.911 -0.855 -0.110 0.210 -0.002 0.000
H12 0.017 -2.864 -2.603 0.017 -2.864 -2.603 -0.104 0.228 -0.027 0.000
H13 1.157 -2.068 -1.522 1.157 -2.068 -1.522 0.442 -0.708 0.052 0.000
H14 -1.771 -1.250 -1.937 -1.771 -1.250 -1.937 2.987 0.790 0.390 0.000
H15 -0.396 -0.414 -2.623 -0.396 -0.414 -2.623 1.009 0.895 -0.959 0.000
H16 -2.630 -0.219 0.391 -2.630 -0.219 0.391 -0.008 -0.009 -0.002 0.000
H17 -1.459 1.326 2.300 -1.459 1.326 2.300 -0.020 -0.005 -0.017 0.000
H18 1.906 2.865 3.087 1.906 2.865 3.087 -0.022 -0.010 -0.005 0.000
H19 1.398 0.398 -0.605 1.398 0.398 -0.605 0.004 -0.011 -0.021 0.000

Sum of the work: 0.877 eV. Energy above the relaxed shape: 1.023 eV

## O=C(O)[C@H]1CCC=C[C@@H]1O

atom x y z x0 y0 z0 Fx Fy Fz work
O1 0.438 -2.234 1.762 0.421 -2.245 1.764 -1.818 -4.295 1.086 0.040
C2 0.890 -1.212 1.459 0.893 -1.174 1.467 0.935 3.992 -1.023 0.073
O3 2.079 -0.793 1.892 2.100 -0.781 1.913 1.126 -0.506 0.839 0.018
C4 0.205 -0.165 0.630 0.226 -0.138 0.603 1.073 0.159 -1.749 0.037
C5 1.124 0.357 -0.539 1.125 0.364 -0.527 -1.478 -0.340 0.863 0.003
C6 0.442 1.523 -1.229 0.463 1.537 -1.242 1.684 -0.401 -1.160 0.022
C7 -0.958 1.308 -1.496 -1.002 1.305 -1.475 -3.343 -2.348 1.257 0.090
C8 -1.703 0.305 -0.884 -1.686 0.311 -0.909 2.743 2.060 -1.289 0.046
C9 -1.075 -0.689 0.030 -1.076 -0.686 0.029 -0.482 0.033 0.487 0.000
O10 -2.005 -0.936 1.071 -2.030 -0.960 1.039 -1.052 1.431 -1.071 0.013
H11 2.409 -1.506 2.487 2.427 -1.496 2.475 -0.213 0.706 -0.572 0.005
H12 -0.037 0.670 1.263 -0.022 0.702 1.262 -0.102 0.406 0.445 0.006
H13 1.298 -0.468 -1.215 1.287 -0.454 -1.234 0.004 -0.225 -0.363 0.002
H14 2.054 0.664 -0.150 2.098 0.654 -0.137 1.107 0.285 0.453 0.026
H15 0.954 1.719 -2.192 0.964 1.722 -2.194 -0.062 -0.018 0.390 -0.001
H16 0.565 2.412 -0.658 0.589 2.450 -0.652 0.179 0.854 0.596 0.020
H17 -1.492 1.977 -2.148 -1.518 1.999 -2.127 -0.005 0.210 -0.160 0.001
H18 -2.728 0.194 -1.093 -2.744 0.185 -1.100 -1.091 -0.137 -0.185 0.010
H19 -0.883 -1.618 -0.510 -0.848 -1.610 -0.516 0.089 -0.131 -0.066 0.001
H20 -1.669 -1.656 1.542 -1.667 -1.687 1.556 0.707 -1.737 1.221 0.036

Sum of the work: 0.448 eV. Energy above the relaxed shape: 0.441 eV

## CC(=O)OC(=O)CCCl

atom x y z x0 y0 z0 Fx Fy Fz work
C1 -1.428 1.430 1.300 -1.576 1.419 1.209 -8.474 -4.345 -2.959 0.786
C2 -1.402 1.420 -0.264 -1.316 1.453 -0.264 3.482 4.500 -0.071 0.224
O3 -1.830 2.297 -1.054 -1.934 2.069 -1.073 0.308 -3.902 2.763 0.403
O4 -0.230 0.754 -0.649 -0.307 0.599 -0.742 -0.089 -1.437 -3.526 0.279
C5 1.016 0.525 -0.056 0.843 0.411 -0.039 -4.516 -4.791 -3.031 0.638
O6 1.205 1.044 0.922 1.214 1.124 0.849 3.356 4.361 6.590 -0.051
C7 1.658 -0.761 -0.484 1.602 -0.773 -0.577 0.990 -1.508 -6.402 0.279
C8 0.781 -2.115 -0.841 0.729 -1.993 -0.781 -26.485 26.052 11.702 2.629
Cl9 -0.089 -2.462 0.851 -0.050 -2.465 0.756 1.080 -0.313 -1.836 0.109
H10 -1.260 0.359 1.745 -1.404 0.425 1.613 -0.446 2.272 -0.864 0.164
H11 -0.818 2.127 1.645 -0.898 2.106 1.706 2.486 3.083 1.426 -0.088
H12 -2.729 1.786 1.294 -2.602 1.732 1.372 3.886 -0.981 1.180 0.319
H13 2.085 -0.497 -1.735 2.029 -0.485 -1.542 -1.005 -0.696 3.483 0.360
H14 2.558 -1.185 -0.005 2.416 -0.978 0.113 -0.522 1.238 0.469 0.193
H15 -0.115 -1.762 -1.494 -0.068 -1.801 -1.489 2.007 -1.330 0.949 0.075
H16 1.330 -2.573 -1.061 1.321 -2.842 -1.108 23.941 -22.204 -9.874 3.111

Sum of the work: 9.429 eV. Energy above the relaxed shape: 8.684 eV